# Proton affinities, computed (isolated molecules, 298.15 K, from a machine-learned potential, ±2 kJ/mol)

## C=NOC(=O)CC1CC1

| ion formed | atom | proton affinity (kJ/mol) |
| --- | --- | --- |
| C=NOC(=[OH+])CC1CC1 | O | 861.1 |
| C=[NH+]OC(=O)CC1CC1 | N | 858.6 |
| C=N[OH+]C(=O)CC1CC1 | O | 770.6 |

## N#Cc1nnon1

| ion formed | atom | proton affinity (kJ/mol) |
| --- | --- | --- |
| [NH+]#Cc1nnon1 | N | 693.3 |
| N#Cc1non[nH+]1 | N | 669.2 |
| N#Cc1nno[nH+]1 | N | 651.5 |
| N#Cc1n[nH+]on1 | N | 633.7 |

## O=CN1CCC(C2CC2)CC1=O

| ion formed | atom | proton affinity (kJ/mol) |
| --- | --- | --- |
| O=CN1CCC(C2CC2)CC1=[OH+] | O | 881.0 |
| O=C1CC(C2CC2)CCN1C=[OH+] | O | 863.9 |

## COC(=O)C1COC(F)C1

| ion formed | atom | proton affinity (kJ/mol) |
| --- | --- | --- |
| COC(=[OH+])C1COC(F)C1 | O | 851.3 |
| C[OH+]C(=O)C1COC(F)C1 | O | 779.0 |

## CC(=O)CN=CCO

| ion formed | atom | proton affinity (kJ/mol) |
| --- | --- | --- |
| CC(=O)C[NH+]=CCO | N | 941.7 |

## O=C=CC=C[SiH3]

| ion formed | atom | proton affinity (kJ/mol) |
| --- | --- | --- |
| [OH+]=C=CC=C[SiH3] | O | 668.5 |

## C=C(C)c1ccc(OC)cc1

| ion formed | atom | proton affinity (kJ/mol) |
| --- | --- | --- |
| C=C(C)c1ccc([OH+]C)cc1 | O | 791.3 |